Computed positions (Å) and forces (kJ/mol/Å, ±0.9), distorted molecules. Atoms in the order of the SMILES, hydrogens last

C=C[C@@H](OC)O/C=C/Cl

Energy above the relaxed shape: 332.4 kJ/mol

atom  x (Å)   y (Å)   z (Å)   Fx (kJ/mol/Å)  Fy (kJ/mol/Å)  Fz (kJ/mol/Å)
C1    -1.527  -0.428  -2.043  -846.9         -785.8         -407.2
C2    -0.664  0.270   -1.662  1162.7         943.0          402.5
C3    -0.362  0.701   -0.237  -327.2         366.4          -128.0
O4    -1.191  -0.013  0.666   59.1           -308.2         -1099.2
C5    -1.129  0.428   1.789   -442.5         429.4          1137.8
O6    0.967   0.776   0.031   84.7           1.3            72.5
C7    1.485   -0.435  -0.005  62.1           -491.6         -20.2
C8    2.744   -0.752  0.367   20.0           189.0          28.9
Cl9   3.412   -2.296  0.314   -4.8           -124.2         -21.2
H10   -1.577  -0.720  -3.052  -41.4          -10.7          -110.6
H11   -2.141  -0.962  -1.377  -91.9          -36.3          69.3
H12   0.124   0.816   -2.318  -145.5         -107.4         71.1
H13   -0.575  1.881   -0.161  -45.3          -231.9         -3.4
H14   -1.847  -0.195  2.492   143.4          97.9           -103.3
H15   -1.578  1.544   1.963   93.9           -179.2         -58.8
H16   -0.191  0.425   2.197   247.7          10.9           145.8
H17   0.744   -1.356  -0.312  190.1          238.4          65.3
H18   3.537   -0.068  0.739   -117.9         -1.0           -41.2

COCCOC(=O)CBr

Energy above the relaxed shape: 698.2 kJ/mol

atom  x (Å)   y (Å)   z (Å)   Fx (kJ/mol/Å)  Fy (kJ/mol/Å)  Fz (kJ/mol/Å)
C1    -0.371  1.320   2.177   -2079.5        -1212.8        -1485.2
O2    -0.004  -0.123  1.947   131.9          141.9          -83.8
C3    -0.809  -0.972  1.193   -20.1          -234.3         863.3
C4    -1.237  -0.845  -0.050  354.5          1036.9         -734.8
O5    -0.059  -0.931  -1.162  61.8           73.7           20.8
C6    0.626   0.295   -1.444  315.7          -933.9         20.2
O7    0.230   1.249   -1.027  -267.3         837.9          208.4
C8    2.097   0.029   -1.948  -577.5         -462.4         -118.8
Br9   1.662   -0.490  -3.811  58.9           15.4           -4.4
H10   -0.538  1.842   1.119   -4.1           -102.6         219.4
H11   -1.252  1.085   2.671   -155.9         131.9          146.8
H12   0.280   1.632   2.475   2139.8         1053.6         1114.0
H13   -0.350  -1.960  1.418   -29.3          41.6           -40.8
H14   -1.880  -1.049  1.721   146.9          0.7            -42.5
H15   -1.640  0.290   -0.372  54.8           -295.4         122.3
H16   -1.744  -1.509  -0.476  -452.9         -534.7         -243.9
H17   2.539   -0.844  -1.527  4.1            -42.2          45.0
H18   2.661   0.807   -1.936  318.3          484.7          -6.1

C/C=C/N(C)CC1CCC1

Energy above the relaxed shape: 155.4 kJ/mol

atom  x (Å)   y (Å)   z (Å)   Fx (kJ/mol/Å)  Fy (kJ/mol/Å)  Fz (kJ/mol/Å)
C1    2.185   -1.975  2.230   343.4          5.4            -171.2
C2    0.903   -1.954  1.544   -42.2          347.4          -2.0
C3    0.276   -0.756  1.450   -186.8         -71.0          -32.0
N4    -1.079  -0.552  0.968   114.3          -272.8         -61.2
C5    -1.667  -1.754  0.214   96.0           57.5           291.5
C6    -1.288  0.690   0.318   -149.1         96.9           3.9
C7    -0.729  0.857   -1.054  283.5          397.2          114.6
C8    -0.799  2.354   -1.705  -174.3         -133.6         -12.0
C9    0.672   2.070   -2.299  -237.3         135.1          246.7
C10   0.883   1.056   -1.109  -273.6         -237.9         -504.2
H11   3.049   -2.375  1.554   -140.2         43.3           81.2
H12   2.634   -1.010  2.580   -102.4         -56.0          -22.1
H13   2.166   -2.651  3.019   9.0            -108.2         166.0
H14   0.488   -2.770  1.056   -39.1          -154.8         -51.0
H15   0.698   0.135   1.909   -3.1           -8.4           -11.1
H16   -2.674  -1.498  -0.049  -39.0          6.3            -22.5
H17   -1.670  -2.553  1.002   -26.2          46.7           -85.7
H18   -1.097  -2.127  -0.623  30.7           22.9           -39.8
H19   -0.887  1.431   1.025   -7.0           24.3           -47.0
H20   -2.390  0.873   0.243   57.6           -10.8          27.2
H21   -1.068  0.216   -1.780  -68.4          -178.7         -137.9
H22   -0.881  3.124   -0.912  51.6           -39.4          -33.3
H23   -1.759  2.530   -2.368  204.2          -32.7          77.2
H24   1.197   3.000   -2.227  86.4           17.6           -48.4
H25   0.476   1.741   -3.294  66.8           -69.6          -53.2
H26   1.409   0.143   -1.426  19.3           40.1           67.2
H27   1.196   1.509   -0.266  125.9          132.9          259.1

C=C(/C=C/C(N)=O)[N+](=O)[O-]

Energy above the relaxed shape: 755.3 kJ/mol

atom  x (Å)   y (Å)   z (Å)   Fx (kJ/mol/Å)  Fy (kJ/mol/Å)  Fz (kJ/mol/Å)
C1    -1.800  1.532   -1.714  541.7          262.6          220.7
C2    -0.672  1.246   -0.863  -180.4         -112.1         -312.0
C3    -0.546  -0.111  -0.157  -563.5         645.4          -467.5
C4    0.488   -0.500  0.380   198.5          -680.8         503.3
C5    0.007   -1.923  1.224   1938.9         808.5          -101.2
N6    1.239   -2.418  1.912   -274.2         748.3          -787.3
O7    -0.916  -2.415  1.392   -1550.3        -701.6         151.3
N8    0.730   2.088   -1.120  -297.3         -3329.1        185.2
O9    0.665   3.067   -1.120  -199.4         3602.4         -81.1
O10   1.661   1.358   -1.120  367.0          -257.1         -62.5
H11   -1.780  2.545   -2.240  -28.3          -168.1         52.2
H12   -2.634  0.937   -1.638  -172.5         -105.7         -4.2
H13   -1.553  -0.512  -0.191  36.1           -89.8          51.8
H14   1.464   -0.167  0.558   82.1           53.2           -17.6
H15   1.163   -3.067  2.463   -123.3         -832.6         699.0
H16   2.070   -1.958  1.908   224.9          156.7          -30.1

CC#C/C=C(/B(O)O)C1CC1

Energy above the relaxed shape: 1124.5 kJ/mol

atom  x (Å)   y (Å)   z (Å)   Fx (kJ/mol/Å)  Fy (kJ/mol/Å)  Fz (kJ/mol/Å)
C1    -2.317  -2.580  -2.159  -86.3          912.4          -543.0
C2    -1.595  -1.115  -1.852  -550.8         -1352.4        -450.7
C3    -1.254  -0.142  -1.411  219.1          468.7          328.9
C4    -0.425  0.774   -1.012  251.4          812.1          161.6
C5    0.634   0.947   -0.079  -801.3         -80.9          -765.9
B6    1.108   2.212   0.042   660.4          607.4          652.3
O7    0.784   3.405   -0.294  -118.8         425.9          -178.4
O8    2.245   2.426   1.285   -267.5         185.6          -404.3
C9    0.997   -0.057  0.630   741.1          -1175.5        329.2
C10   0.324   -1.334  1.362   -1143.2        2824.1         538.8
C11   1.127   -0.178  2.054   -230.8         -115.0         370.2
H12   -1.939  -2.779  -3.220  -66.0          -91.1          202.3
H13   -2.383  -3.048  -1.307  56.5           -336.7         370.7
H14   -3.385  -2.026  -2.244  182.8          -179.9         -33.6
H15   -0.813  1.773   -1.465  128.2          -110.7         60.1
H16   1.139   4.283   0.053   -34.2          -267.4         -43.1
H17   2.407   1.637   1.711   60.9           -243.4         121.8
H18   2.037   -0.729  0.155   -231.8         213.1          83.4
H19   0.502   -2.066  1.137   655.2          -2339.2        -681.5
H20   -0.965  -1.050  1.263   374.8          -125.1         67.6
H21   1.836   -0.763  2.670   60.2           146.8          -68.5
H22   0.460   0.581   2.675   140.2          -178.4         -117.9

N#CCF

Energy above the relaxed shape: 116.2 kJ/mol

atom  x (Å)   y (Å)   z (Å)   Fx (kJ/mol/Å)  Fy (kJ/mol/Å)  Fz (kJ/mol/Å)
N1    1.861   -0.261  -0.974  -130.4         -26.8          7.9
C2    0.775   -0.220  -0.542  148.8          67.5           64.5
C3    -0.410  0.136   0.338   -116.0         -608.1         -649.3
F4    -0.190  -0.223  1.534   35.8           -12.4          371.0
H5    -0.584  1.088   0.053   -112.6         323.8          29.2
H6    -1.274  -0.670  -0.219  174.2          256.2          176.7

COC(=O)/C=C/[C@@H](C=O)OC(C)=O

Energy above the relaxed shape: 574.9 kJ/mol

atom  x (Å)   y (Å)   z (Å)   Fx (kJ/mol/Å)  Fy (kJ/mol/Å)  Fz (kJ/mol/Å)
C1    3.988   -1.861  -1.522  -72.0          330.5          1237.0
O2    2.718   -1.427  -0.886  -97.4          0.8            -22.4
C3    1.914   -0.372  -1.481  1531.0         -470.8         -832.3
O4    2.498   0.048   -2.567  -338.4         -0.4           364.7
C5    0.808   -0.203  -0.929  -857.7         -106.7         833.6
C6    0.299   -0.707  0.270   410.4          -99.5          -141.2
C7    -0.883  -0.287  1.046   -290.5         -380.0         -414.0
C8    -0.708  0.086   2.388   153.8          386.7          426.0
O9    -0.275  -0.637  3.237   -26.2          -30.2          8.8
O10   -1.508  0.730   0.311   101.3          68.4           -58.7
C11   -2.678  1.058   0.753   -626.1         9.4            5.7
C12   -3.475  2.083   -0.172  -5.4           34.8           595.3
O13   -3.307  0.556   1.704   246.9          68.3           -145.9
H14   4.569   -1.025  -1.508  172.8          209.8          -49.5
H15   3.978   -2.302  -2.301  -109.9         -507.0         -985.1
H16   4.470   -2.575  -0.728  -113.4         121.0          -126.3
H17   0.318   0.559   -1.221  -349.1         497.4          -267.0
H18   1.074   -1.436  0.621   -145.6         26.8           63.7
H19   -1.697  -1.233  0.992   204.6          198.7          49.3
H20   -0.812  1.334   2.633   -4.0           -291.6         -73.9
H21   -4.560  2.239   0.150   173.1          -29.7          50.6
H22   -2.896  2.965   -0.007  -2.0           106.7          -29.6
H23   -3.621  1.921   -1.125  43.7           -143.5         -488.5

COP(=O)(OC)[C@@H]1C[C@@H](CN)CO1

Energy above the relaxed shape: 67.7 kJ/mol

atom  x (Å)   y (Å)   z (Å)   Fx (kJ/mol/Å)  Fy (kJ/mol/Å)  Fz (kJ/mol/Å)
C1    -2.624  -0.826  -2.249  198.9          93.0           436.7
O2    -1.154  -1.076  -2.374  -256.6         -2.5           -152.5
P3    -0.244  -1.141  -1.142  -24.8          103.2          286.3
O4    -0.877  -1.699  0.087   65.5           27.5           -118.7
O5    1.012   -1.858  -1.713  79.2           49.6           25.9
C6    0.989   -3.252  -1.833  -106.6         -70.6          -59.4
C7    0.379   0.585   -0.912  91.1           -31.5          -131.7
C8    1.251   0.790   0.340   -113.8         -131.3         -35.7
C9    0.175   1.103   1.356   33.4           223.0          92.0
C10   0.686   1.916   2.591   3.9            -134.9         -149.5
N11   1.621   1.074   3.285   48.1           -79.2          71.4
C12   -0.751  1.966   0.524   -319.9         -41.9          56.5
O13   -0.756  1.449   -0.800  52.7           -34.0          -3.7
H14   -3.011  -1.360  -1.310  64.9           62.0           -139.8
H15   -2.725  0.263   -2.066  -11.7          -68.1          -39.3
H16   -3.088  -1.169  -3.082  -101.2         -85.9          -240.9
H17   0.331   -3.515  -2.658  -9.3           -12.0          -9.6
H18   0.614   -3.741  -0.947  7.0            1.6            36.5
H19   1.959   -3.584  -2.084  103.9          -25.8          -4.0
H20   0.951   0.867   -1.840  -52.9          -29.8          67.7
H21   1.828   -0.101  0.567   11.5           4.0            7.9
H22   1.895   1.619   0.181   59.9           72.5           2.0
H23   -0.361  0.242   1.697   -12.0          -70.7          2.8
H24   1.230   2.772   2.215   2.7            36.2           -2.9
H25   -0.138  2.235   3.193   -68.3          35.4           33.6
H26   1.196   0.196   3.619   22.8           80.0           -18.8
H27   2.024   1.561   4.074   -2.6           -19.9          8.7
H28   -0.496  3.016   0.492   36.7           31.3           11.1
H29   -1.872  1.903   0.870   197.8          18.7           -32.8